Computed enthalpies of homolysis (isolated molecules, 298.15 K, machine-learned potential, ±0.5 kcal/mol)

**COC(=O)c1ccnc(C)n1**

bond	radicals formed	enthalpy of homolysis (kcal/mol)
C-O	[CH3] + Cc1nccc(C([O])=O)n1	88.4
C-H	[CH2]c1nccc(C(=O)OC)n1 + [H]	92.5
C-C	CO[C]=O + Cc1n[c]ccn1	98.1
C-H	[CH2]OC(=O)c1ccnc(C)n1 + [H]	99.3
C-O	C[O] + Cc1nccc([C]=O)n1	101.3
C-C	COC(=O)c1ccn[c]n1 + [CH3]	103.1
C-H	COC(=O)c1c[c]nc(C)n1 + [H]	106.8
C-H	COC(=O)c1[c]cnc(C)n1 + [H]	116.4

**COC(=O)c1ccnc(C=O)n1**

bond	radicals formed	enthalpy of homolysis (kcal/mol)
C-O	[CH3] + [O]C(=O)c1ccnc(C=O)n1	89.7
C-C	COC(=O)c1ccn[c]n1 + [CH]=O	91.3
C-H	COC(=O)c1ccnc([C]=O)n1 + [H]	91.6
C-C	CO[C]=O + O=Cc1n[c]ccn1	98.5
C-H	[CH2]OC(=O)c1ccnc(C=O)n1 + [H]	99.5
C-O	C[O] + O=[C]c1ccnc(C=O)n1	102.1
C-H	COC(=O)c1c[c]nc(C=O)n1 + [H]	107.5
C-H	COC(=O)c1[c]cnc(C=O)n1 + [H]	116.6

**COC(=O)c1ccnc(CN)n1**

bond	radicals formed	enthalpy of homolysis (kcal/mol)
C-H	COC(=O)c1ccnc([CH]N)n1 + [H]	75.6
C-N	[CH2]c1nccc(C(=O)OC)n1 + [NH2]	76.3
C-O	[CH3] + NCc1nccc(C([O])=O)n1	88.6
C-C	COC(=O)c1ccn[c]n1 + [CH2]N	95.4
C-C	CO[C]=O + NCc1n[c]ccn1	98.4
C-H	[CH2]OC(=O)c1ccnc(CN)n1 + [H]	99.6
N-H	COC(=O)c1ccnc(C[NH])n1 + [H]	100.0
C-O	C[O] + NCc1nccc([C]=O)n1	101.5
C-H	COC(=O)c1c[c]nc(CN)n1 + [H]	106.8
C-H	COC(=O)c1[c]cnc(CN)n1 + [H]	116.3

**COC(=O)c1ccnc(CO)n1**

bond	radicals formed	enthalpy of homolysis (kcal/mol)
C-H	COC(=O)c1ccnc([CH]O)n1 + [H]	79.8
C-O	[CH2]c1nccc(C(=O)OC)n1 + [OH]	85.9
C-O	[CH3] + [O]C(=O)c1ccnc(CO)n1	89.5
C-C	CO[C]=O + OCc1n[c]ccn1	98.9
C-H	[CH2]OC(=O)c1ccnc(CO)n1 + [H]	99.5
C-C	COC(=O)c1ccn[c]n1 + [CH2]O	100.7
C-O	C[O] + O=[C]c1ccnc(CO)n1	102.1
C-H	COC(=O)c1c[c]nc(CO)n1 + [H]	107.4
O-H	COC(=O)c1ccnc(C[O])n1 + [H]	109.6
C-H	COC(=O)c1[c]cnc(CO)n1 + [H]	116.8

**COC(=O)c1ccnc(N)n1**

bond	radicals formed	enthalpy of homolysis (kcal/mol)
C-O	[CH3] + Nc1nccc(C([O])=O)n1	88.0
C-C	CO[C]=O + Nc1n[c]ccn1	98.4
C-H	[CH2]OC(=O)c1ccnc(N)n1 + [H]	99.2
C-O	C[O] + Nc1nccc([C]=O)n1	100.9
N-H	COC(=O)c1ccnc([NH])n1 + [H]	104.6
C-H	COC(=O)c1c[c]nc(N)n1 + [H]	107.0
C-N	COC(=O)c1ccn[c]n1 + [NH2]	111.8
C-H	COC(=O)c1[c]cnc(N)n1 + [H]	117.3

**COC(=O)c1ccnc(O)n1**

bond	radicals formed	enthalpy of homolysis (kcal/mol)
C-O	[CH3] + [O]C(=O)c1ccnc(O)n1	88.9
C-C	CO[C]=O + Oc1n[c]ccn1	98.7
C-H	[CH2]OC(=O)c1ccnc(O)n1 + [H]	99.4
C-O	C[O] + O=[C]c1ccnc(O)n1	101.6
O-H	COC(=O)c1ccnc([O])n1 + [H]	104.3
C-H	COC(=O)c1c[c]nc(O)n1 + [H]	107.6
C-H	COC(=O)c1[c]cnc(O)n1 + [H]	117.5
C-O	COC(=O)c1ccn[c]n1 + [OH]	118.2